Effects of one substituent (calculated, isolated molecules, 298.15 K, ±0.4 kcal/mol)

Bond dissociation enthalpy

substituent	molecule	product	bond dissociation enthalpy (kcal/mol)
trimethylsilyl	C=CCCC(O)[Si](C)(C)C	C=CCCC([O])[Si](C)(C)C + [H]	93.7
bromo	C=CCCC(O)Br	C=CCCC([O])Br + [H]	104.9
H	C=CCCCO	C=CCCC[O] + [H]	105.0
hydroxy	C=CCCC(O)O	C=CCCC([O])O + [H]	105.3
methoxy	C=CCCC(O)OC	C=CCCC([O])OC + [H]	105.4
amino	C=CCCC(N)O	C=CCCC(N)[O] + [H]	105.7
4-aminophenyl	C=CCCC(O)c1ccc(N)cc1	C=CCCC([O])c1ccc(N)cc1 + [H]	106.2
4-(trifluoromethyl)phenyl	C=CCCC(O)c1ccc(C(F)(F)F)cc1	C=CCCC([O])c1ccc(C(F)(F)F)cc1 + [H]	106.3
propargyl	C#CCC(O)CCC=C	C#CCC([O])CCC=C + [H]	107.7

substituent	molecule	product	bond dissociation enthalpy (kcal/mol)
4-methylphenyl	Cc1ccc(CCP(C)C)cc1	Cc1ccc([CH]CP(C)C)cc1 + [H]	86.5
chloro	CP(C)CCCl	CP(C)C[CH]Cl + [H]	96.0
2-hydroxyethyl	CP(C)CCCCO	CP(C)C[CH]CCO + [H]	96.4
chloromethyl	CP(C)CCCCl	CP(C)C[CH]CCl + [H]	96.5
aminomethyl	CP(C)CCCN	CP(C)C[CH]CN + [H]	96.9
methyl	CCCP(C)C	C[CH]CP(C)C + [H]	97.0
methylsulfinyl	CP(C)CCS(C)=O	CP(C)C[CH]S(C)=O + [H]	97.3
fluoro	CP(C)CCF	CP(C)C[CH]F + [H]	98.0
difluoromethyl	CP(C)CCC(F)F	CP(C)C[CH]C(F)F + [H]	99.4
H	CCP(C)C	[CH2]CP(C)C + [H]	99.7

Proton affinity

substituent	molecule	product	proton affinity (kcal/mol)
chloro	O=C(Cl)CC(F)F	[OH+]=C(Cl)CC(F)F	174.7
H	O=CCC(F)F	[OH+]=CCC(F)F	181.5
mercapto	O=C(S)CC(F)F	[OH+]=C(S)CC(F)F	189.9
methoxy	COC(=O)CC(F)F	COC(=[OH+])CC(F)F	194.3
acetoxy	CC(=O)OC(=O)CC(F)F	CC(=O)OC(=[OH+])CC(F)F	194.3
4-(trifluoromethyl)phenyl	O=C(CC(F)F)c1ccc(C(F)(F)F)cc1	[OH+]=C(CC(F)F)c1ccc(C(F)(F)F)cc1	195.9
phenoxy	O=C(CC(F)F)Oc1ccccc1	[OH+]=C(CC(F)F)Oc1ccccc1	195.9
4-fluorophenyl	O=C(CC(F)F)c1ccc(F)cc1	[OH+]=C(CC(F)F)c1ccc(F)cc1	201.2
2-hydroxyethyl	O=C(CCO)CC(F)F	OCCC(=[OH+])CC(F)F	201.6